Electron affinities of radicals, calculated (gas phase, 298.15 K, ±1.9 kJ/mol)

{"radical": "[CH2]C(=O)BCc1ccco1", "anion": "[CH2-]C(=O)BCc1ccco1", "electron_affinity_kj_per_mol": 221.5}
{"radical": "[CH2]C(=O)BCF", "anion": "[CH2-]C(=O)BCF", "electron_affinity_kj_per_mol": 233.0}
{"radical": "CC#CCB[CH]C#N", "anion": "CC#CCB[CH-]C#N", "electron_affinity_kj_per_mol": 292.0}
{"radical": "CC(=O)[CH]BC(F)F", "anion": "CC(=O)[CH-]BC(F)F", "electron_affinity_kj_per_mol": 325.1}